Conformers (computed, gas phase, atoms numbered as in the SMILES, hydrogens last, machine-learned potential, ±0.1 kcal/mol)

**CSCCO[C@@]1(C)C[C@@H]2CCC[C@H]2C[C@H]1C(F)(F)F**

| conformer | shape | relative energy (kcal/mol) |
| --- | --- | --- |
| 1 | C1-S2-C3-C4 -92°; S2-C3-C4-O5 64°; C3-C4-O5-C6 180°; C4-O5-C6-C7 -64°; C14-C15-C16-F17 -59°; O5 on C6 axial; C7 on C6 equatorial; C10 on C9 equatorial; C12 on C13 equatorial; C16 on C15 equatorial | 0.00 |
| 2 | C1-S2-C3-C4 76°; S2-C3-C4-O5 -180°; C3-C4-O5-C6 176°; C4-O5-C6-C7 -62°; C14-C15-C16-F17 60°; O5 on C6 axial; C7 on C6 equatorial; C10 on C9 equatorial; C12 on C13 equatorial; C16 on C15 equatorial | 1.11 |
| 3 | C1-S2-C3-C4 -75°; S2-C3-C4-O5 -180°; C3-C4-O5-C6 -174°; C4-O5-C6-C7 -55°; C14-C15-C16-F17 -58°; O5 on C6 axial; C7 on C6 equatorial; C10 on C9 equatorial; C12 on C13 equatorial; C16 on C15 equatorial | 1.26 |
| 4 | C1-S2-C3-C4 -78°; S2-C3-C4-O5 -70°; C3-C4-O5-C6 158°; C4-O5-C6-C7 -62°; C14-C15-C16-F17 58°; O5 on C6 axial; C7 on C6 equatorial; C10 on C9 equatorial; C12 on C13 equatorial; C16 on C15 equatorial | 2.06 |
| 5 | C1-S2-C3-C4 -77°; S2-C3-C4-O5 175°; C3-C4-O5-C6 167°; C4-O5-C6-C7 28°; C14-C15-C16-F17 57°; O5 on C6 axial; C7 on C6 equatorial; C10 on C9 equatorial; C12 on C13 equatorial; C16 on C15 equatorial | 2.57 |

**O=C[C@H]1C=C[C@@H](B(O)O)C=C1**

| conformer | shape | relative energy (kcal/mol) |
| --- | --- | --- |
| 1 | O1-C2-C3-C4 -96°; C5-C6-B7-O8 -98°; C6-B7-O8-H17 177°; C6-B7-O9-H18 -2°; hydrogen bond O9-H···O1 1.92 Å | 0.00 |
| 2 | O1-C2-C3-C4 122°; C5-C6-B7-O8 31°; C6-B7-O8-H17 176°; C6-B7-O9-H18 -176° | 6.40 |
| 3 | O1-C2-C3-C4 3°; C5-C6-B7-O8 -76°; C6-B7-O8-H17 175°; C6-B7-O9-H18 -173° | 8.06 |

**O=C[C@H]1C=C[C@H](B(O)O)C=C1**

| conformer | shape | relative energy (kcal/mol) |
| --- | --- | --- |
| 1 | O1-C2-C3-C4 118°; C5-C6-B7-O8 157°; C6-B7-O8-H17 177°; C6-B7-O9-H18 1° | 0.00 |
| 2 | O1-C2-C3-C4 118°; C5-C6-B7-O8 -31°; C6-B7-O8-H17 2°; C6-B7-O9-H18 -4° | 2.74 |
| 3 | O1-C2-C3-C4 121°; C5-C6-B7-O8 26°; C6-B7-O8-H17 177°; C6-B7-O9-H18 -177° | 3.55 |